# Conformers (calculated, gas phase, atoms numbered as in the SMILES, hydrogens last, ±0.004 eV)

## CP(C)[C@@]1([N+](=O)[O-])C[C@H](Oc2cc3c([nH]2)C[C@@H](N)C3)NCN1

| conformer | shape | relative energy (eV) |
| --- | --- | --- |
| 1 | C1-P2-C4-N5 -178°; P2-C4-N5-O6 77°; C8-C9-O10-C11 80°; C9-O10-C11-C12 62°; C16-C17-N18-H37 59°; P2 on C4 equatorial; N5 on C4 axial; O10 on C9 axial; hydrogen bond N15-H···O6 2.12 Å | 0.000 |
| 2 | C1-P2-C4-N5 70°; P2-C4-N5-O6 -106°; C8-C9-O10-C11 83°; C9-O10-C11-C12 71°; C16-C17-N18-H37 59°; P2 on C4 equatorial; N5 on C4 axial; O10 on C9 axial; hydrogen bond N15-H···O7 2.07 Å | 0.011 |
| 3 | C1-P2-C4-N5 165°; P2-C4-N5-O6 68°; C8-C9-O10-C11 84°; C9-O10-C11-C12 75°; C16-C17-N18-H37 179°; P2 on C4 equatorial; N5 on C4 axial; O10 on C9 axial; hydrogen bond N15-H···O6 2.07 Å | 0.036 |
| 4 | C1-P2-C4-N5 -62°; P2-C4-N5-O6 71°; C8-C9-O10-C11 73°; C9-O10-C11-C12 33°; C16-C17-N18-H37 67° | 0.058 |
| 5 | C1-P2-C4-N5 58°; P2-C4-N5-O6 -116°; C8-C9-O10-C11 -164°; C9-O10-C11-C12 -38°; C16-C17-N18-H37 -57°; hydrogen bond N22-H···O6 2.01 Å | 0.110 |

## CP(C)[C@@]1([N+](=O)[O-])C[C@H](Oc2cc3c([nH]2)C[C@H](N)C3)NCN1

| conformer | shape | relative energy (eV) |
| --- | --- | --- |
| 1 | C1-P2-C4-N5 36°; P2-C4-N5-O6 74°; C8-C9-O10-C11 172°; C9-O10-C11-C12 83°; C16-C17-N18-H37 -178°; P2 on C4 equatorial; N5 on C4 axial; O10 on C9 axial | 0.000 |
| 2 | C1-P2-C4-N5 54°; P2-C4-N5-O6 -114°; C8-C9-O10-C11 82°; C9-O10-C11-C12 72°; C16-C17-N18-H37 -180°; P2 on C4 equatorial; N5 on C4 axial; O10 on C9 axial; hydrogen bond N15-H···O7 2.08 Å | 0.036 |
| 3 | C1-P2-C4-N5 -89°; P2-C4-N5-O6 -109°; C8-C9-O10-C11 81°; C9-O10-C11-C12 73°; C16-C17-N18-H37 -68°; P2 on C4 equatorial; N5 on C4 axial; O10 on C9 axial; hydrogen bond N15-H···O7 2.06 Å | 0.064 |
| 4 | C1-P2-C4-N5 61°; P2-C4-N5-O6 81°; C8-C9-O10-C11 62°; C9-O10-C11-C12 69°; C16-C17-N18-H37 175°; hydrogen bond N15-H···O6 2.19 Å | 0.084 |
| 5 | C1-P2-C4-N5 155°; P2-C4-N5-O6 61°; C8-C9-O10-C11 174°; C9-O10-C11-C12 84°; C16-C17-N18-H37 -178°; P2 on C4 equatorial; N5 on C4 axial; O10 on C9 axial | 0.130 |

## CC(C)c1ccc2cc(F)oc2c1

| conformer | shape | relative energy (eV) |
| --- | --- | --- |
| 1 | C1-C2-C4-C5 62° | 0.000 |
| 2 | C1-C2-C4-C5 118° | 0.000 |

## CC(=O)NC1(NC(C)=O)CCC[C@@H](Cl)C1

| conformer | shape | relative energy (eV) |
| --- | --- | --- |
| 1 | C1-C2-N4-C5 -172°; C2-N4-C5-N6 -51°; N4-C5-N6-C7 -179°; C5-N6-C7-C8 -167°; N4 on C5 axial; N6 on C5 equatorial; Cl14 on C13 axial; hydrogen bond N6-H···O3 2.01 Å | 0.000 |
| 2 | C1-C2-N4-C5 168°; C2-N4-C5-N6 -50°; N4-C5-N6-C7 -52°; C5-N6-C7-C8 166°; N4 on C5 equatorial; N6 on C5 axial; Cl14 on C13 equatorial | 0.001 |
| 3 | C1-C2-N4-C5 165°; C2-N4-C5-N6 56°; N4-C5-N6-C7 179°; C5-N6-C7-C8 169°; N4 on C5 axial; N6 on C5 equatorial; Cl14 on C13 axial; hydrogen bond N6-H···O3 2.04 Å | 0.058 |
| 4 | C1-C2-N4-C5 -176°; C2-N4-C5-N6 54°; N4-C5-N6-C7 54°; C5-N6-C7-C8 -169°; N4 on C5 axial; N6 on C5 equatorial; Cl14 on C13 axial | 0.102 |
| 5 | C1-C2-N4-C5 -167°; C2-N4-C5-N6 56°; N4-C5-N6-C7 55°; C5-N6-C7-C8 -168° | 0.259 |

## O=C(Cc1ccc(Cl)cc1)O/N=C/C(F)F

| conformer | shape | relative energy (eV) |
| --- | --- | --- |
| 1 | O1-C2-C3-C4 93°; C2-C3-C4-C5 109°; O1-C2-O11-N12 -2°; C2-O11-N12-C13 -179°; N12-C13-C14-F15 121° | 0.000 |
| 2 | O1-C2-C3-C4 -88°; C2-C3-C4-C5 -111°; O1-C2-O11-N12 4°; C2-O11-N12-C13 -177°; N12-C13-C14-F15 122° | 0.001 |
| 3 | O1-C2-C3-C4 -90°; C2-C3-C4-C5 -101°; O1-C2-O11-N12 2°; C2-O11-N12-C13 178°; N12-C13-C14-F15 121° | 0.001 |
| 4 | O1-C2-C3-C4 91°; C2-C3-C4-C5 -68°; O1-C2-O11-N12 -5°; C2-O11-N12-C13 175°; N12-C13-C14-F15 120° | 0.001 |
| 5 | O1-C2-C3-C4 99°; C2-C3-C4-C5 -73°; O1-C2-O11-N12 -1°; C2-O11-N12-C13 -175°; N12-C13-C14-F15 122° | 0.002 |

## N#C/N=C/C=C/c1ccc(F)cc1

| conformer | shape | relative energy (eV) |
| --- | --- | --- |
| 1 | N3-C4-C5-C6 -179°; C5-C6-C7-C8 1° | 0.000 |
| 2 | N3-C4-C5-C6 0°; C5-C6-C7-C8 178° | 0.105 |